## Computed reaction enthalpies from bond strengths (isolated molecules, 298.15 K, bond dissociation enthalpies in kJ/mol, machine-learned potential, ±2 kJ/mol)

C#CCNC(=O)CC(F)(F)F + C -> CCC(F)(F)F + C#CCNC=O: ΔH 19.9 kJ/mol
  broken: C-C in C#CCNC(=O)CC(F)(F)F 369.9, C-H in C 438.0
  formed: C-C in CCC(F)(F)F 392.8, C-H in C#CCNC=O 395.2

C#CCNC(=O)CC1CC1 + S -> C#CS + CNC(=O)CC1CC1: ΔH 25.9 kJ/mol
  broken: C-C in C#CCNC(=O)CC1CC1 486.2, S-H in S 380.5
  formed: C-S in C#CS 449.8, C-H in CNC(=O)CC1CC1 391.0